## Calculated binding of pairs of molecules (gas phase, best geometry found, against the relaxed molecules far apart, ±0.004 eV)

| pair | interaction energy (eV) | closest contact |
| --- | --- | --- |
| C#CCC#[N+][O-] with Nc1ccccc1 (aniline) | -0.383 | O···H 2.32 Å |
| COC=O (methyl formate) with N#N (nitrogen) | -0.051 | H···N 3.03 Å |
| CC#CCC=O with c1cc[nH]c1 (pyrrole) | -0.263 | O···H 2.09 Å |
| O/C=C/[SiH3] with OC=O | -0.421 | O···H 1.87 Å |
| CC(=O)CCO with CN (methylamine) | -0.106 | O···H 2.18 Å |
| CC(=O)[O-] (acetate) with CS(C)=O (dimethyl sulfoxide) | -0.907 | O···H 2.04 Å |